Bond lengths and angles of C=C(/C=C/C#N)C(F)(F)F (computed, isolated molecules, atoms numbered as in the SMILES, hydrogens last)

bond: length (Å)
C1=C2: 1.338
C2-C3: 1.457
C3=C4: 1.343
C4-C5: 1.428
C5#N6: 1.159
C2-C7: 1.505
C7-F8: 1.340
C7-F9: 1.339
C7-F10: 1.331

angle: value (degrees)
C1-C2-C3: 121.3
C1-C2-C7: 119.8
C3-C2-C7: 118.8
C2-C3-C4: 126.2
C3-C4-C5: 120.6
C4-C5-N6: 179.6
C2-C7-F8: 111.3
C2-C7-F9: 111.3
C2-C7-F10: 112.4
F8-C7-F9: 106.9
F8-C7-F10: 107.3
F9-C7-F10: 107.3